## Computed vibrations (gas phase, harmonic)

### C=C[C@@H](N)S/C=C/CC(=O)O, C7H11NO2S

Vibrational wavenumbers, cm⁻¹: 35, 40, 61, 67, 88, 111, 196, 256, 271, 315, 319, 359, 364, 417, 506, 522, 545, 634, 636, 668, 733, 806, 823, 869, 902, 908, 951, 963, 983, 1021, 1048, 1096, 1145, 1166, 1193, 1202, 1262, 1286, 1307, 1325, 1326, 1409, 1410, 1455, 1461, 1670, 1675, 1692, 1808, 3058, 3060, 3103, 3136, 3157, 3173, 3173, 3252, 3492, 3580, 3770
Zero-point energy: 462 kJ/mol
Entropy at 298.15 K (vibrations below 60 cm^-1 counted as 60): 474.8 J/(mol K)
Rotational constants (GHz): 2.001, 0.428, 0.363

### O=[N+]([O-])c1ccc(COCOCBr)cc1, C9H10BrNO4

Vibrational wavenumbers, cm⁻¹: 13, 16, 34, 55, 72, 101, 120, 150, 238, 256, 286, 305, 380, 416, 425, 458, 476, 532, 606, 621, 639, 685, 696, 752, 826, 852, 864, 875, 939, 976, 984, 1002, 1005, 1035, 1042, 1093, 1122, 1134, 1176, 1195, 1198, 1236, 1271, 1288, 1322, 1322, 1339, 1346, 1386, 1410, 1437, 1455, 1499, 1512, 1522, 1538, 1586, 1654, 1657, 2995, 3054, 3058, 3104, 3127, 3182, 3202, 3220, 3236, 3237
Zero-point energy: 496 kJ/mol
Entropy at 298.15 K (vibrations below 60 cm^-1 counted as 60): 516.2 J/(mol K)
Rotational constants (GHz): 1.418, 0.120, 0.116

### N#C[C@@H]1CSCC[C@@H](Oc2ncn(C(=O)Nc3nn[nH]n3)n2)C1, C11H13N9O2S

Vibrational wavenumbers, cm⁻¹: 12, 24, 35, 41, 55, 62, 88, 102, 111, 135, 152, 172, 188, 226, 250, 287, 307, 324, 341, 358, 363, 378, 388, 416, 454, 524, 575, 580, 616, 624, 630, 671, 696, 712, 722, 750, 760, 764, 768, 777, 803, 845, 869, 899, 903, 910, 958, 995, 1006, 1014, 1029, 1042, 1050, 1066, 1095, 1120, 1156, 1160, 1172, 1187, 1199, 1216, 1226, 1240, 1247, 1274, 1280, 1312, 1320, 1334, 1346, 1355, 1360, 1368, 1376, 1411, 1430, 1434, 1459, 1470, 1483, 1491, 1502, 1512, 1573, 1599, 1639, 1830, 2293, 3037, 3038, 3047, 3054, 3054, 3093, 3103, 3110, 3114, 3119, 3285, 3567, 3664
Zero-point energy: 709 kJ/mol
Entropy at 298.15 K (vibrations below 60 cm^-1 counted as 60): 622.7 J/(mol K)
Rotational constants (GHz): 0.720, 0.081, 0.080

### N#C[C@@H]1CSCC[C@H](Oc2ncn(C(=O)Nc3nn[nH]n3)n2)C1, C11H13N9O2S

Vibrational wavenumbers, cm⁻¹: 14, 26, 35, 41, 58, 69, 74, 102, 123, 137, 157, 170, 204, 231, 255, 293, 312, 323, 347, 354, 364, 380, 394, 435, 452, 518, 579, 581, 600, 618, 631, 636, 678, 722, 723, 750, 765, 768, 771, 789, 804, 849, 896, 902, 903, 917, 956, 998, 1010, 1022, 1030, 1047, 1062, 1066, 1101, 1118, 1137, 1160, 1171, 1174, 1188, 1224, 1231, 1242, 1254, 1274, 1296, 1312, 1320, 1324, 1345, 1346, 1356, 1374, 1378, 1410, 1422, 1433, 1463, 1472, 1481, 1483, 1500, 1510, 1573, 1601, 1638, 1832, 2291, 3040, 3044, 3047, 3052, 3062, 3072, 3097, 3110, 3121, 3122, 3285, 3565, 3663
Zero-point energy: 710 kJ/mol
Entropy at 298.15 K (vibrations below 60 cm^-1 counted as 60): 621.2 J/(mol K)
Rotational constants (GHz): 0.688, 0.080, 0.076

### C=C[C@@H](CCl)C[C@@H](C=C)[Si](C)(C)C, C11H21ClSi

Vibrational wavenumbers, cm⁻¹: 17, 32, 55, 66, 71, 79, 113, 137, 142, 159, 167, 168, 178, 205, 211, 227, 262, 292, 296, 327, 342, 396, 466, 532, 594, 650, 668, 677, 697, 701, 735, 763, 777, 800, 836, 847, 862, 866, 884, 917, 930, 945, 973, 1021, 1026, 1050, 1065, 1096, 1116, 1138, 1196, 1213, 1256, 1279, 1286, 1288, 1294, 1306, 1322, 1326, 1344, 1359, 1384, 1456, 1458, 1460, 1461, 1462, 1470, 1472, 1478, 1489, 1491, 1678, 1690, 3008, 3016, 3026, 3027, 3028, 3052, 3074, 3078, 3106, 3107, 3108, 3111, 3112, 3118, 3120, 3125, 3139, 3144, 3146, 3231, 3236
Zero-point energy: 763 kJ/mol
Entropy at 298.15 K (vibrations below 60 cm^-1 counted as 60): 585.0 J/(mol K)
Rotational constants (GHz): 0.740, 0.349, 0.305

### C=C[C@@H](CCl)C[C@H](C=C)[Si](C)(C)C, C11H21ClSi

Vibrational wavenumbers, cm⁻¹: 25, 38, 50, 65, 80, 91, 117, 145, 148, 162, 170, 177, 192, 199, 211, 241, 256, 292, 310, 328, 348, 384, 506, 583, 594, 650, 678, 688, 699, 704, 711, 741, 765, 796, 829, 862, 864, 880, 895, 913, 919, 940, 962, 1013, 1026, 1028, 1070, 1102, 1103, 1169, 1176, 1231, 1244, 1283, 1287, 1288, 1295, 1298, 1319, 1322, 1334, 1365, 1382, 1456, 1458, 1460, 1462, 1465, 1470, 1471, 1478, 1487, 1491, 1676, 1692, 3008, 3021, 3026, 3026, 3027, 3029, 3081, 3095, 3107, 3107, 3109, 3111, 3112, 3116, 3120, 3137, 3138, 3152, 3157, 3230, 3233
Zero-point energy: 764 kJ/mol
Entropy at 298.15 K (vibrations below 60 cm^-1 counted as 60): 579.1 J/(mol K)
Rotational constants (GHz): 0.769, 0.347, 0.334